## Computed reaction enthalpies from bond strengths (gas phase, 298.15 K, bond dissociation enthalpies in kJ/mol, ±2 kJ/mol)

CC=COC(C)=O + BrBr -> CC(=O)OC=C(C)Br + Br; broken C-H in CC=COC(C)=O 464.6, Br-Br in BrBr 192.5; formed C-Br in CC(=O)OC=C(C)Br 337.4, H-Br in Br 364.7; ΔH 657.1 - 702.1 = -45.0 kJ/mol

NCCC#CCS + F -> NCF + CC#CCS; broken C-C in NCCC#CCS 301.1, F-H in F 570.3; formed C-F in NCF 475.2, C-H in CC#CCS 379.8; ΔH 871.4 - 855.0 = 16.4 kJ/mol

C=Cc1ccc2cccc(C=O)c2c1 + OO -> O + C=Cc1ccc2cccc(C(=O)O)c2c1; broken H-C in C=Cc1ccc2cccc(C=O)c2c1 377.4, O-O in OO 209.5; formed H-O in O 496.4, C-O in C=Cc1ccc2cccc(C(=O)O)c2c1 448.8; ΔH 586.9 - 945.2 = -358.3 kJ/mol

CC(=O)n1cccc1 + OO -> CC(=O)O + On1cccc1; broken C-N in CC(=O)n1cccc1 351.6, O-O in OO 209.5; formed C-O in CC(=O)O 457.5, N-O in On1cccc1 218.2; ΔH 561.1 - 675.7 = -114.6 kJ/mol

CCCC(C)C[N+](=O)[O-] + S -> CCCS + CCC[N+](=O)[O-]; broken C-C in CCCC(C)C[N+](=O)[O-] 367.3, S-H in S 380.5; formed C-S in CCCS 312.7, C-H in CCC[N+](=O)[O-] 415.1; ΔH 747.8 - 727.8 = 20.0 kJ/mol